Calculated conformers of C=C[C@H](C#CC)S/C=C/C1CCC1 (isolated molecules, atoms numbered as in the SMILES, hydrogens last, ±0.4 kJ/mol):

conformer	shape	energy above the lowest (kJ/mol)
1	C1-C2-C3-C4 8°; C2-C3-S7-C8 66°; C3-S7-C8-C9 131°; C8-C9-C10-C11 126°	0.0
2	C1-C2-C3-C4 -130°; C2-C3-S7-C8 -64°; C3-S7-C8-C9 -136°; C8-C9-C10-C11 -129°	2.5
3	C1-C2-C3-C4 -129°; C2-C3-S7-C8 -64°; C3-S7-C8-C9 140°; C8-C9-C10-C11 132°	4.0
4	C1-C2-C3-C4 -122°; C2-C3-S7-C8 71°; C3-S7-C8-C9 -133°; C8-C9-C10-C11 128°	4.9
5	C1-C2-C3-C4 -130°; C2-C3-S7-C8 172°; C3-S7-C8-C9 135°; C8-C9-C10-C11 129°	5.1